**Bond lengths and angles (computed, gas phase, atoms numbered as in the SMILES, hydrogens last)**

CC(=O)c1nc(Cl)c(C[C@@H](O)CC2CC2)cc1C:

{"bond": "C1-C2", "length_angstrom": 1.503}
{"bond": "C2=O3", "length_angstrom": 1.215}
{"bond": "C2-C4", "length_angstrom": 1.502}
{"bond": "C4:N5", "length_angstrom": 1.343}
{"bond": "N5:C6", "length_angstrom": 1.311}
{"bond": "C6-Cl7", "length_angstrom": 1.739}
{"bond": "C6:C8", "length_angstrom": 1.400}
{"bond": "C8-C9", "length_angstrom": 1.497}
{"bond": "C9-C10", "length_angstrom": 1.532}
{"bond": "C10-O11", "length_angstrom": 1.423}
{"bond": "C10-C12", "length_angstrom": 1.518}
{"bond": "C12-C13", "length_angstrom": 1.505}
{"bond": "C13-C14", "length_angstrom": 1.503}
{"bond": "C14-C15", "length_angstrom": 1.505}
{"bond": "C8:C16", "length_angstrom": 1.390}
{"bond": "C16:C17", "length_angstrom": 1.396}
{"bond": "C17-C18", "length_angstrom": 1.501}
{"bond": "C17:C4", "length_angstrom": 1.402}
{"bond": "C15-C13", "length_angstrom": 1.501}
{"bond": "C1-H19", "length_angstrom": 1.089}
{"bond": "C1-H20", "length_angstrom": 1.088}
{"bond": "C1-H21", "length_angstrom": 1.085}
{"bond": "C9-H22", "length_angstrom": 1.091}
{"bond": "C9-H23", "length_angstrom": 1.089}
{"bond": "C10-H24", "length_angstrom": 1.095}
{"bond": "O11-H25", "length_angstrom": 0.960}
{"bond": "C12-H26", "length_angstrom": 1.092}
{"bond": "C12-H27", "length_angstrom": 1.093}
{"bond": "C13-H28", "length_angstrom": 1.082}
{"bond": "C14-H29", "length_angstrom": 1.079}
{"bond": "C14-H30", "length_angstrom": 1.081}
{"bond": "C15-H31", "length_angstrom": 1.079}
{"bond": "C15-H32", "length_angstrom": 1.080}
{"bond": "C16-H33", "length_angstrom": 1.083}
{"bond": "C18-H34", "length_angstrom": 1.089}
{"bond": "C18-H35", "length_angstrom": 1.087}
{"bond": "C18-H36", "length_angstrom": 1.087}

{"angle": "C1-C2-O3", "value_degrees": 121.9}
{"angle": "C1-C2-C4", "value_degrees": 117.3}
{"angle": "O3-C2-C4", "value_degrees": 120.8}
{"angle": "C2-C4-N5", "value_degrees": 114.3}
{"angle": "C2-C4-C17", "value_degrees": 123.0}
{"angle": "N5-C4-C17", "value_degrees": 122.6}
{"angle": "C4-N5-C6", "value_degrees": 119.1}
{"angle": "N5-C6-Cl7", "value_degrees": 115.9}
{"angle": "N5-C6-C8", "value_degrees": 124.7}
{"angle": "Cl7-C6-C8", "value_degrees": 119.4}
{"angle": "C6-C8-C9", "value_degrees": 123.3}
{"angle": "C6-C8-C16", "value_degrees": 115.1}
{"angle": "C9-C8-C16", "value_degrees": 121.5}
{"angle": "C8-C9-C10", "value_degrees": 111.6}

CC(=O)c1nc(N)c(C(=O)Oc2nnns2)cc1F:

{"bond": "C1-C2", "length_angstrom": 1.503}
{"bond": "C2=O3", "length_angstrom": 1.209}
{"bond": "C2-C4", "length_angstrom": 1.511}
{"bond": "C4:N5", "length_angstrom": 1.330}
{"bond": "N5:C6", "length_angstrom": 1.340}
{"bond": "C6-N7", "length_angstrom": 1.348}
{"bond": "C6:C8", "length_angstrom": 1.418}
{"bond": "C8-C9", "length_angstrom": 1.457}
{"bond": "C9=O10", "length_angstrom": 1.209}
{"bond": "C9-O11", "length_angstrom": 1.369}
{"bond": "O11-C12", "length_angstrom": 1.349}
{"bond": "C12:N13", "length_angstrom": 1.302}
{"bond": "N13:N14", "length_angstrom": 1.356}
{"bond": "N14:N15", "length_angstrom": 1.279}
{"bond": "N15:S16", "length_angstrom": 1.678}
{"bond": "C8:C17", "length_angstrom": 1.395}
{"bond": "C17:C18", "length_angstrom": 1.375}
{"bond": "C18-F19", "length_angstrom": 1.331}
{"bond": "C18:C4", "length_angstrom": 1.398}
{"bond": "S16:C12", "length_angstrom": 1.705}
{"bond": "C1-H20", "length_angstrom": 1.089}
{"bond": "C1-H21", "length_angstrom": 1.085}
{"bond": "C1-H22", "length_angstrom": 1.089}
{"bond": "N7-H23", "length_angstrom": 1.002}
{"bond": "N7-H24", "length_angstrom": 1.003}
{"bond": "C17-H25", "length_angstrom": 1.079}

{"angle": "C1-C2-O3", "value_degrees": 123.0}
{"angle": "C1-C2-C4", "value_degrees": 116.6}
{"angle": "O3-C2-C4", "value_degrees": 120.4}
{"angle": "C2-C4-N5", "value_degrees": 115.8}
{"angle": "C2-C4-C18", "value_degrees": 122.5}
{"angle": "N5-C4-C18", "value_degrees": 121.6}
{"angle": "C4-N5-C6", "value_degrees": 120.3}
{"angle": "N5-C6-N7", "value_degrees": 115.9}
{"angle": "N5-C6-C8", "value_degrees": 121.1}
{"angle": "N7-C6-C8", "value_degrees": 123.0}
{"angle": "C6-C8-C9", "value_degrees": 120.5}
{"angle": "C6-C8-C17", "value_degrees": 118.3}
{"angle": "C9-C8-C17", "value_degrees": 121.2}
{"angle": "C8-C9-O10", "value_degrees": 126.7}

CC(=O)c1nc(/N=N/c2nnn[nH]2)c(O[C@@H]2CCCCO2)cc1C:

{"bond": "C1-C2", "length_angstrom": 1.502}
{"bond": "C2=O3", "length_angstrom": 1.215}
{"bond": "C2-C4", "length_angstrom": 1.504}
{"bond": "C4:N5", "length_angstrom": 1.326}
{"bond": "N5:C6", "length_angstrom": 1.328}
{"bond": "C6-N7", "length_angstrom": 1.405}
{"bond": "N7=N8", "length_angstrom": 1.255}
{"bond": "N8-C9", "length_angstrom": 1.403}
{"bond": "C9:N10", "length_angstrom": 1.312}
{"bond": "N10:N11", "length_angstrom": 1.356}
{"bond": "N11:N12", "length_angstrom": 1.299}
{"bond": "N12:N13", "length_angstrom": 1.334}
{"bond": "C6:C14", "length_angstrom": 1.403}
{"bond": "C14-O15", "length_angstrom": 1.355}
{"bond": "O15-C16", "length_angstrom": 1.436}
{"bond": "C16-C17", "length_angstrom": 1.517}
{"bond": "C17-C18", "length_angstrom": 1.524}
{"bond": "C18-C19", "length_angstrom": 1.524}
{"bond": "C19-C20", "length_angstrom": 1.514}
{"bond": "C20-O21", "length_angstrom": 1.436}
{"bond": "C14:C22", "length_angstrom": 1.395}
{"bond": "C22:C23", "length_angstrom": 1.384}
{"bond": "C23-C24", "length_angstrom": 1.499}
{"bond": "C23:C4", "length_angstrom": 1.418}
{"bond": "N13:C9", "length_angstrom": 1.343}
{"bond": "O21-C16", "length_angstrom": 1.399}
{"bond": "C1-H25", "length_angstrom": 1.089}
{"bond": "C1-H26", "length_angstrom": 1.085}
{"bond": "C1-H27", "length_angstrom": 1.088}
{"bond": "N13-H28", "length_angstrom": 1.019}
{"bond": "C16-H29", "length_angstrom": 1.086}
{"bond": "C17-H30", "length_angstrom": 1.089}
{"bond": "C17-H31", "length_angstrom": 1.092}
{"bond": "C18-H32", "length_angstrom": 1.089}
{"bond": "C18-H33", "length_angstrom": 1.092}
{"bond": "C19-H34", "length_angstrom": 1.092}
{"bond": "C19-H35", "length_angstrom": 1.090}
{"bond": "C20-H36", "length_angstrom": 1.087}
{"bond": "C20-H37", "length_angstrom": 1.092}
{"bond": "C22-H38", "length_angstrom": 1.082}
{"bond": "C24-H39", "length_angstrom": 1.088}
{"bond": "C24-H40", "length_angstrom": 1.087}
{"bond": "C24-H41", "length_angstrom": 1.088}

{"angle": "C1-C2-O3", "value_degrees": 122.2}
{"angle": "C1-C2-C4", "value_degrees": 117.0}
{"angle": "O3-C2-C4", "value_degrees": 120.8}
{"angle": "C2-C4-N5", "value_degrees": 114.6}
{"angle": "C2-C4-C23", "value_degrees": 123.0}
{"angle": "N5-C4-C23", "value_degrees": 122.5}
{"angle": "C4-N5-C6", "value_degrees": 120.2}
{"angle": "N5-C6-N7", "value_degrees": 121.4}
{"angle": "N5-C6-C14", "value_degrees": 122.3}
{"angle": "N7-C6-C14", "value_degrees": 116.3}
{"angle": "C6-N7-N8", "value_degrees": 117.2}
{"angle": "N7-N8-C9", "value_degrees": 108.3}
{"angle": "N8-C9-N10", "value_degrees": 125.6}
{"angle": "N8-C9-N13", "value_degrees": 125.1}

CC(=O)c1nc(P(C)C)nc2c1NCC2:

{"bond": "C1-C2", "length_angstrom": 1.499}
{"bond": "C2=O3", "length_angstrom": 1.223}
{"bond": "C2-C4", "length_angstrom": 1.479}
{"bond": "C4:N5", "length_angstrom": 1.354}
{"bond": "N5:C6", "length_angstrom": 1.321}
{"bond": "C6-P7", "length_angstrom": 1.831}
{"bond": "P7-C8", "length_angstrom": 1.836}
{"bond": "P7-C9", "length_angstrom": 1.832}
{"bond": "C6:N10", "length_angstrom": 1.368}
{"bond": "N10:C11", "length_angstrom": 1.307}
{"bond": "C11:C12", "length_angstrom": 1.411}
{"bond": "C12-N13", "length_angstrom": 1.363}
{"bond": "N13-C14", "length_angstrom": 1.469}
{"bond": "C14-C15", "length_angstrom": 1.540}
{"bond": "C12:C4", "length_angstrom": 1.386}
{"bond": "C15-C11", "length_angstrom": 1.505}
{"bond": "C1-H16", "length_angstrom": 1.089}
{"bond": "C1-H17", "length_angstrom": 1.089}
{"bond": "C1-H18", "length_angstrom": 1.085}
{"bond": "C8-H19", "length_angstrom": 1.087}
{"bond": "C8-H20", "length_angstrom": 1.090}
{"bond": "C8-H21", "length_angstrom": 1.090}
{"bond": "C9-H22", "length_angstrom": 1.090}
{"bond": "C9-H23", "length_angstrom": 1.090}
{"bond": "C9-H24", "length_angstrom": 1.087}
{"bond": "N13-H25", "length_angstrom": 1.007}
{"bond": "C14-H26", "length_angstrom": 1.087}
{"bond": "C14-H27", "length_angstrom": 1.093}
{"bond": "C15-H28", "length_angstrom": 1.086}
{"bond": "C15-H29", "length_angstrom": 1.091}

{"angle": "C1-C2-O3", "value_degrees": 122.6}
{"angle": "C1-C2-C4", "value_degrees": 118.1}
{"angle": "O3-C2-C4", "value_degrees": 119.3}
{"angle": "C2-C4-N5", "value_degrees": 119.2}
{"angle": "C2-C4-C12", "value_degrees": 121.1}
{"angle": "N5-C4-C12", "value_degrees": 119.7}
{"angle": "C4-N5-C6", "value_degrees": 118.9}
{"angle": "N5-C6-P7", "value_degrees": 118.9}
{"angle": "N5-C6-N10", "value_degrees": 125.4}
{"angle": "P7-C6-N10", "value_degrees": 115.5}
{"angle": "C6-P7-C8", "value_degrees": 99.0}
{"angle": "C6-P7-C9", "value_degrees": 99.6}
{"angle": "C8-P7-C9", "value_degrees": 100.4}
{"angle": "C6-N10-C11", "value_degrees": 115.3}

CC(=O)c1nc([P@@](C)CC(=O)O)ncc1NC(=O)Nc1cnsn1:

{"bond": "C1-C2", "length_angstrom": 1.498}
{"bond": "C2=O3", "length_angstrom": 1.223}
{"bond": "C2-C4", "length_angstrom": 1.497}
{"bond": "C4:N5", "length_angstrom": 1.340}
{"bond": "N5:C6", "length_angstrom": 1.327}
{"bond": "C6-P7", "length_angstrom": 1.834}
{"bond": "P7-C8", "length_angstrom": 1.829}
{"bond": "P7-C9", "length_angstrom": 1.858}
{"bond": "C9-C10", "length_angstrom": 1.497}
{"bond": "C10=O11", "length_angstrom": 1.205}
{"bond": "C10-O12", "length_angstrom": 1.346}
{"bond": "C6:N13", "length_angstrom": 1.345}
{"bond": "N13:C14", "length_angstrom": 1.323}
{"bond": "C14:C15", "length_angstrom": 1.410}
{"bond": "C15-N16", "length_angstrom": 1.384}
{"bond": "N16-C17", "length_angstrom": 1.377}
{"bond": "C17=O18", "length_angstrom": 1.213}
{"bond": "C17-N19", "length_angstrom": 1.376}
{"bond": "N19-C20", "length_angstrom": 1.388}
{"bond": "C20:C21", "length_angstrom": 1.428}
{"bond": "C21:N22", "length_angstrom": 1.319}
{"bond": "N22:S23", "length_angstrom": 1.624}
{"bond": "S23:N24", "length_angstrom": 1.629}
{"bond": "C15:C4", "length_angstrom": 1.403}
{"bond": "N24:C20", "length_angstrom": 1.318}
{"bond": "C1-H25", "length_angstrom": 1.088}
{"bond": "C1-H26", "length_angstrom": 1.085}
{"bond": "C1-H27", "length_angstrom": 1.089}
{"bond": "C8-H28", "length_angstrom": 1.089}
{"bond": "C8-H29", "length_angstrom": 1.088}
{"bond": "C8-H30", "length_angstrom": 1.089}
{"bond": "C9-H31", "length_angstrom": 1.087}
{"bond": "C9-H32", "length_angstrom": 1.089}
{"bond": "O12-H33", "length_angstrom": 0.966}
{"bond": "C14-H34", "length_angstrom": 1.078}
{"bond": "N16-H35", "length_angstrom": 1.015}
{"bond": "N19-H36", "length_angstrom": 1.006}
{"bond": "C21-H37", "length_angstrom": 1.075}

{"angle": "C1-C2-O3", "value_degrees": 121.4}
{"angle": "C1-C2-C4", "value_degrees": 117.5}
{"angle": "O3-C2-C4", "value_degrees": 121.1}
{"angle": "C2-C4-N5", "value_degrees": 115.2}
{"angle": "C2-C4-C15", "value_degrees": 123.2}
{"angle": "N5-C4-C15", "value_degrees": 121.6}
{"angle": "C4-N5-C6", "value_degrees": 118.0}
{"angle": "N5-C6-P7", "value_degrees": 118.1}
{"angle": "N5-C6-N13", "value_degrees": 124.7}
{"angle": "P7-C6-N13", "value_degrees": 117.0}
{"angle": "C6-P7-C8", "value_degrees": 100.0}
{"angle": "C6-P7-C9", "value_degrees": 97.3}
{"angle": "C8-P7-C9", "value_degrees": 100.3}
{"angle": "P7-C9-C10", "value_degrees": 109.2}

CC(=O)c1nc(S(=O)(=O)CF)nc(N)c1C(F)(F)F:

{"bond": "C1-C2", "length_angstrom": 1.496}
{"bond": "C2=O3", "length_angstrom": 1.207}
{"bond": "C2-C4", "length_angstrom": 1.517}
{"bond": "C4:N5", "length_angstrom": 1.343}
{"bond": "N5:C6", "length_angstrom": 1.322}
{"bond": "C6-S7", "length_angstrom": 1.801}
{"bond": "S7=O8", "length_angstrom": 1.430}
{"bond": "S7=O9", "length_angstrom": 1.425}
{"bond": "S7-C10", "length_angstrom": 1.791}
{"bond": "C10-F11", "length_angstrom": 1.364}
{"bond": "C6:N12", "length_angstrom": 1.312}
{"bond": "N12:C13", "length_angstrom": 1.343}
{"bond": "C13-N14", "length_angstrom": 1.341}
{"bond": "C13:C15", "length_angstrom": 1.419}
{"bond": "C15-C16", "length_angstrom": 1.503}
{"bond": "C16-F17", "length_angstrom": 1.331}
{"bond": "C16-F18", "length_angstrom": 1.349}
{"bond": "C16-F19", "length_angstrom": 1.331}
{"bond": "C15:C4", "length_angstrom": 1.385}
{"bond": "C1-H20", "length_angstrom": 1.089}
{"bond": "C1-H21", "length_angstrom": 1.091}
{"bond": "C1-H22", "length_angstrom": 1.085}
{"bond": "C10-H23", "length_angstrom": 1.086}
{"bond": "C10-H24", "length_angstrom": 1.090}
{"bond": "N14-H25", "length_angstrom": 1.000}
{"bond": "N14-H26", "length_angstrom": 1.004}

{"angle": "C1-C2-O3", "value_degrees": 124.8}
{"angle": "C1-C2-C4", "value_degrees": 116.4}
{"angle": "O3-C2-C4", "value_degrees": 118.7}
{"angle": "C2-C4-N5", "value_degrees": 113.2}
{"angle": "C2-C4-C15", "value_degrees": 123.9}
{"angle": "N5-C4-C15", "value_degrees": 122.8}
{"angle": "C4-N5-C6", "value_degrees": 114.4}
{"angle": "N5-C6-S7", "value_degrees": 116.2}
{"angle": "N5-C6-N12", "value_degrees": 129.5}
{"angle": "S7-C6-N12", "value_degrees": 114.3}
{"angle": "C6-S7-O8", "value_degrees": 107.9}
{"angle": "C6-S7-O9", "value_degrees": 108.2}
{"angle": "C6-S7-C10", "value_degrees": 102.8}
{"angle": "O8-S7-O9", "value_degrees": 121.7}